# Electron affinities of radicals (calculated, isolated molecules, 298.15 K, machine-learned potential, ±2 kJ/mol)

| radical | anion | electron affinity (kJ/mol) |
| --- | --- | --- |
| C#Cc1ccnc(C([CH2])=O)n1 | C#Cc1ccnc(C([CH2-])=O)n1 | 201 |
| [C]#Cc1ccnc(C(C)=O)n1 | [C-]#Cc1ccnc(C(C)=O)n1 | 384 |
| [C]#Cc1ccnc(C(F)(F)F)n1 | [C-]#Cc1ccnc(C(F)(F)F)n1 | 393 |